**Heats of reaction (calculated, isolated molecules, 298.15 K, ±0.8 kcal/mol)**

reaction,ΔH (kcal/mol),ΔG (kcal/mol)
CC(=O)NC(C)CCOC(C)=O + water (O) -> acetic acid (CC(=O)O) + CC(=O)OCCC(C)N,6.1,3.9
CS(=O)C1CCN1 + chlorine (ClCl) -> CS(=O)C1CC(Cl)N1 + hydrogen chloride (Cl),-32.7,-32.1
Cn1cnc2c1CCO2 + chlorine (ClCl) -> Cn1cnc2c1CC(Cl)O2 + hydrogen chloride (Cl),-31.9,-31.3
CC(=O)c1cnc(NC(=O)C2CCCN2)n1[Si](C)(C)C + hydrogen ([H][H]) -> CC(O)c1cnc(NC(=O)C2CCCN2)n1[Si](C)(C)C,-6.0,3.0
Fc1cncc(-c2ccccc2)c1 + chlorine (ClCl) -> Fc1cncc(-c2ccc(Cl)cc2)c1 + hydrogen chloride (Cl),-29.1,-28.6
CC(=O)CC(=O)C=CCOC(C)=O + bromine (BrBr) -> CC(=O)CC(=O)C(Br)C(Br)COC(C)=O,-23.8,-11.4